Reaction energies (calculated, isolated molecules, 298.15 K, ±0.5 kcal/mol)

reaction	type	reaction enthalpy (kcal/mol)	Gibbs energy of reaction (kcal/mol)
CC(=O)SCCO ⇌ CC(=O)SCC=O + [H][H]	loss of hydrogen from the alcohol	19.3	9.5